Bond lengths and angles (computed, isolated molecules, atoms numbered as in the SMILES, hydrogens last):

**C#Cc1cccc2cc(N)[nH]c12**

bond: length (Å)
C1#C2: 1.209
C2-C3: 1.427
C3:C4: 1.396
C4:C5: 1.398
C5:C6: 1.389
C6:C7: 1.398
C7:C8: 1.437
C8:C9: 1.368
C9-N10: 1.394
C9:N11: 1.377
N11:C12: 1.375
C12:C3: 1.396
C12:C7: 1.410

angle: value (degrees)
C1-C2-C3: 177.3
C2-C3-C4: 123.0
C2-C3-C12: 120.0
C4-C3-C12: 117.0
C3-C4-C5: 120.8
C4-C5-C6: 121.5
C5-C6-C7: 119.0
C6-C7-C8: 134.6
C6-C7-C12: 118.6
C8-C7-C12: 106.8
C7-C8-C9: 106.7
C8-C9-N10: 131.5
C8-C9-N11: 109.9
N10-C9-N11: 118.6

**C#Cc1cccc2cc(OC(C)=O)[nH]c12**

bond: length (Å)
C1#C2: 1.208
C2-C3: 1.427
C3:C4: 1.392
C4:C5: 1.401
C5:C6: 1.386
C6:C7: 1.400
C7:C8: 1.433
C8:C9: 1.364
C9-O10: 1.368
O10-C11: 1.358
C11-C12: 1.496
C11=O13: 1.202
C9:N14: 1.370
N14:C15: 1.371
C15:C3: 1.399
C15:C7: 1.410

angle: value (degrees)
C1-C2-C3: 177.3
C2-C3-C4: 123.0
C2-C3-C15: 120.2
C4-C3-C15: 116.9
C3-C4-C5: 121.1
C4-C5-C6: 121.6
C5-C6-C7: 118.8
C6-C7-C8: 134.3
C6-C7-C15: 118.8
C8-C7-C15: 107.0
C7-C8-C9: 105.6
C8-C9-O10: 124.2
C8-C9-N14: 111.5
O10-C9-N14: 124.3

**C#Cc1cccc2cc(S(C)(=O)=O)[nH]c12**

bond: length (Å)
C1#C2: 1.208
C2-C3: 1.426
C3:C4: 1.388
C4:C5: 1.406
C5:C6: 1.381
C6:C7: 1.404
C7:C8: 1.430
C8:C9: 1.369
C9-S10: 1.743
S10-C11: 1.765
S10=O12: 1.435
S10=O13: 1.429
C9:N14: 1.376
N14:C15: 1.365
C15:C3: 1.404
C15:C7: 1.411

angle: value (degrees)
C1-C2-C3: 177.1
C2-C3-C4: 123.3
C2-C3-C15: 120.1
C4-C3-C15: 116.7
C3-C4-C5: 121.4
C4-C5-C6: 121.5
C5-C6-C7: 118.7
C6-C7-C8: 134.1
C6-C7-C15: 119.1
C8-C7-C15: 106.8
C7-C8-C9: 106.1
C8-C9-S10: 130.0
C8-C9-N14: 110.6
S10-C9-N14: 119.4

**C=Cc1cc2cccc(-c3ccccc3)c2[nH]1**

bond: length (Å)
C1=C2: 1.338
C2-C3: 1.447
C3:C4: 1.374
C4:C5: 1.429
C5:C6: 1.401
C6:C7: 1.383
C7:C8: 1.405
C8:C9: 1.390
C9-C10: 1.477
C10:C11: 1.397
C11:C12: 1.390
C12:C13: 1.391
C13:C14: 1.391
C14:C15: 1.390
C9:C16: 1.401
C16:N17: 1.373
N17:C3: 1.380
C16:C5: 1.413
C15:C10: 1.399

angle: value (degrees)
C1-C2-C3: 125.9
C2-C3-C4: 128.3
C2-C3-N17: 123.0
C4-C3-N17: 108.7
C3-C4-C5: 107.5
C4-C5-C6: 134.1
C4-C5-C16: 106.7
C6-C5-C16: 119.2
C5-C6-C7: 118.6
C6-C7-C8: 121.2
C7-C8-C9: 122.0
C8-C9-C10: 122.1
C8-C9-C16: 116.2
C10-C9-C16: 121.7